Computed geometry (gas phase, Å, at the energy minimum)

C[C@H]1C[C@H](CN)C(=O)O1, C6H11NO2

Rotational constants (GHz): 2.793, 1.307, 1.051

20
C6H11NO2
H -0.6933 -0.9455 2.4288
H -0.8205 -1.0124 -2.3310
C 0.6534 -0.7749 0.0451
C -0.5464 1.2607 0.2340
H 0.5680 -1.8514 0.1780
H 0.1878 0.6833 -3.5121
H 0.8752 -1.6951 2.7532
O 0.3701 1.2504 1.2230
C -0.8644 -0.0110 -1.9024
N 0.1877 0.7993 -2.5089
H -1.8693 0.3831 -2.0776
H 0.4810 -0.1223 3.4615
C -0.6433 -0.1152 -0.4009
C 0.9597 -0.0646 1.3648
O -1.1584 2.2464 -0.0700
H 1.4253 -0.5623 -0.6926
H 0.0041 1.7780 -2.3270
H 2.0249 0.1048 1.5039
H -1.5098 -0.6044 0.0521
C 0.3682 -0.7468 2.5782

C[C@H]1C[C@@H](Cl)OC1=O, C5H7ClO2

Rotational constants (GHz): 3.358, 1.143, 0.923

15
C5H7ClO2
C 0.4931 0.0629 -0.4488
O -1.0499 -1.5993 0.1950
C -0.5501 -0.9422 -0.8975
C 0.5059 1.3118 -1.3079
H 0.9755 0.5120 1.6597
C 0.1359 0.2571 1.0190
H -0.6289 1.0271 1.1182
H 0.2554 -1.8069 1.7578
H 1.2993 1.9865 -0.9920
Cl -1.7207 -0.9616 2.6292
O -0.9162 -1.1909 -2.0041
H -0.4451 1.8371 -1.2293
H 0.6621 1.0497 -2.3515
C -0.4697 -1.0884 1.3843
H 1.4535 -0.4549 -0.5320

C[C@H]1C[C@H](S(C)(=O)=O)OC1=O, C6H10O4S

Rotational constants (GHz): 1.916, 0.718, 0.623

21
C6H10O4S
H 1.5669 0.9796 0.9396
C -0.5218 -1.3638 0.7418
C -2.7249 -0.2691 1.2479
H -0.8384 1.7878 -0.1964
S 1.3017 0.5998 -1.3755
H -0.7044 1.4319 1.5293
H 3.1352 -0.2538 -2.4803
H -2.4749 -0.1189 2.2979
H -1.7274 -0.3926 -0.6607
H 3.5481 0.1961 -0.8025
C -1.4736 -0.2390 0.3894
H 2.6362 -1.3189 -1.1316
C 0.8078 0.4658 0.3541
O 0.3275 -0.1022 -2.1610
O 1.5596 1.9895 -1.6160
O 0.7776 -0.8988 0.7278
H -3.2253 -1.2296 1.1522
O -0.7655 -2.4965 1.0131
C -0.6093 1.0106 0.5286
C 2.8184 -0.2942 -1.4406
H -3.4135 0.5163 0.9429

C[C@H]1C[C@@H](c2ccccc2)C(=O)O1, C11H12O2

Rotational constants (GHz): 1.805, 0.470, 0.436

25
C11H12O2
C 0.7602 2.4071 -2.7758
C -0.1619 1.3428 -0.6351
O 2.0897 1.1235 -1.2460
C 0.5610 0.5332 0.4404
H -0.9037 2.0303 -0.2354
H 0.7983 1.1880 1.2849
H -2.2505 -1.5824 3.4756
H -0.9010 -3.8837 0.1269
C -0.1766 -0.6725 0.9455
C -1.6740 -1.6672 2.5653
H -0.6545 0.6644 -1.3345
H -0.9288 0.3414 2.6787
C -0.9179 -2.9571 0.6829
H -2.2428 -3.7046 2.1989
H 1.6505 2.8585 -3.2075
O 2.6920 -0.6105 0.0316
H 0.4233 -1.9661 -0.6623
H -0.0639 3.1151 -2.8585
H 1.2798 2.9449 -0.7628
C -0.9286 -0.5830 2.1149
C -0.1759 -1.8717 0.2335
C -1.6702 -2.8577 1.8488
C 1.8956 0.2390 -0.2372
C 0.9883 2.0564 -1.3291
H 0.5116 1.5121 -3.3440

CC[C@H]1C[C@H](C#N)C(=O)O1, C7H9NO2

Rotational constants (GHz): 2.217, 0.929, 0.777

19
C7H9NO2
C 0.1622 1.2196 -1.5845
C -0.2092 -1.6194 0.4822
H 0.5015 -2.0884 -0.2012
C -1.6016 -2.2002 0.2871
C 1.2138 0.5074 0.4329
H -1.9560 -2.0170 -0.7249
C 0.5388 2.8785 0.1811
N 0.0643 3.7659 0.7504
H -0.8989 0.3759 0.8916
H -2.3106 -1.7490 0.9810
O 0.0292 1.6625 -2.6824
H 1.9802 -0.1723 0.0606
C -0.1608 -0.1281 0.2619
H 1.4320 0.7631 1.4658
H 0.1447 -1.8125 1.4976
O -0.5167 0.1560 -1.1136
H -1.6006 -3.2743 0.4594
H 2.0640 2.0126 -0.9521
C 1.1238 1.7198 -0.4927

CC[C@H]1C[C@H](C#N)OC1=O, C7H9NO2

Rotational constants (GHz): 1.967, 1.013, 0.776

19
C7H9NO2
O -1.6130 1.8267 -1.3529
C 0.0265 0.3523 -0.2941
O -2.0789 -0.3499 -1.1070
C 0.5448 1.4386 0.6324
H 2.2425 1.8776 1.8976
H 2.6333 0.8853 0.4957
C -1.2693 0.7511 -0.9752
C -1.4138 -1.5051 -0.5968
C -0.8139 -2.2641 -1.7090
H 0.4864 -1.6652 0.4738
H 1.7994 0.1758 1.8768
C -0.3427 -0.9732 0.3599
H 0.6304 2.3617 0.0598
H -2.1592 -2.1280 -0.1103
H 0.7515 0.1758 -1.0960
C 1.8804 1.0722 1.2617
H -0.2009 1.6221 1.4094
N -0.3057 -2.8578 -2.5606
H -0.7979 -0.7959 1.3348